# Geometry, computed (isolated molecules, Å, at the energy minimum)

## O=S(=O)(NCCO)c1cccc(F)c1, C8H10FNO3S

24
O=S(=O)(NCCO)c1cccc(F)c1
O -1.47 -0.18 -1.87
H 3.91 1.94 0.40
H -1.60 -1.67 2.00
H -0.16 -1.32 1.04
N -1.93 -0.25 0.56
C -1.24 -1.47 0.99
C 1.25 0.18 -0.80
H -2.61 -2.73 -0.08
C 1.86 2.52 0.54
H 3.37 -0.18 -0.80
F 2.16 3.66 1.18
C 0.53 2.24 0.27
S -1.44 0.65 -0.71
H -2.21 0.37 1.32
O -0.78 -2.75 -1.06
H -0.25 2.93 0.55
C 2.58 0.50 -0.50
H -1.27 -3.57 0.70
C 0.25 1.06 -0.40
C 2.89 1.67 0.17
H -1.09 -2.04 -1.64
H 1.00 -0.73 -1.32
C -1.54 -2.69 0.12
O -2.21 1.85 -0.64

Rotational constants (GHz): 1.067, 0.416, 0.356

## O=S(=O)(NCCO)c1ccccc1, C8H11NO3S

24
O=S(=O)(NCCO)c1ccccc1
S 0.06 -0.06 1.72
N 1.30 0.90 1.27
H -0.14 -1.67 -0.65
H -2.23 1.55 1.25
H 1.06 1.86 1.46
H -3.83 1.64 -0.65
C -3.02 0.93 -0.66
H -1.74 -1.58 -2.55
C 2.05 0.69 0.02
H 3.78 -0.28 -0.73
O 0.56 -1.40 1.83
H 1.97 -1.91 0.65
C -2.13 0.89 0.41
C -1.10 -0.05 0.39
O 2.53 -1.72 -0.11
C -1.84 -0.89 -1.73
O -0.54 0.59 2.84
H 3.62 -0.37 1.03
H 2.58 1.63 -0.15
C -2.88 0.04 -1.72
C 3.07 -0.43 0.09
H 1.38 0.52 -0.83
H -3.57 0.07 -2.55
C -0.94 -0.94 -0.66

Rotational constants (GHz): 1.122, 0.566, 0.456

## O=S(=O)(NCCl)c1cccc(-c2ccccc2)c1, C13H12ClNO2S

30
O=S(=O)(NCCl)c1cccc(-c2ccccc2)c1
H 3.84 0.26 0.41
C 1.81 0.88 0.09
N 1.87 2.64 2.18
C 2.84 -0.05 0.14
C -3.54 -1.01 -0.65
H -4.37 -0.57 -0.13
C 0.52 0.53 -0.29
H -2.07 0.09 0.47
C -2.67 -2.52 -2.31
H -0.06 3.31 2.05
C 0.23 -0.80 -0.61
H -4.76 -2.25 -1.90
O 1.15 3.38 -0.04
C -2.24 -0.63 -0.32
C 1.26 -1.74 -0.54
H -0.24 1.29 -0.36
C 2.55 -1.37 -0.18
C -1.37 -2.14 -1.97
H 2.58 2.18 2.73
H -0.54 -2.57 -2.50
H -2.83 -3.25 -3.08
H 1.04 -2.78 -0.77
O 3.54 2.77 0.40
C -3.75 -1.95 -1.64
Cl -0.26 1.13 2.96
C 0.56 2.73 2.72
H 3.33 -2.12 -0.14
C -1.15 -1.19 -0.97
H 0.60 3.18 3.70
S 2.14 2.55 0.56

Rotational constants (GHz): 0.603, 0.219, 0.188

## O=S(=O)(NCCl)c1cccc(CO)c1, C8H10ClNO3S

24
O=S(=O)(NCCl)c1cccc(CO)c1
C -3.23 -1.49 -0.27
H 2.75 0.07 1.92
C 1.90 2.41 0.82
H 0.05 1.65 -1.00
H 1.11 2.94 1.36
H -2.91 0.47 -0.92
H -2.95 -2.47 -0.64
H -4.30 -1.39 -0.21
H 2.08 2.94 -0.12
S -1.26 -0.70 -1.91
H 3.35 3.25 1.80
N -2.70 -0.50 -1.14
H 1.96 -2.22 1.40
Cl -2.64 -1.37 1.44
C 1.53 -1.38 0.89
C 1.44 1.01 0.52
O 3.08 2.36 1.60
C 1.97 -0.09 1.18
C 0.01 -0.47 -0.72
O -1.19 0.39 -2.83
C 0.54 -1.58 -0.06
O -1.24 -2.06 -2.33
H 0.19 -2.57 -0.31
C 0.46 0.81 -0.45

Rotational constants (GHz): 0.830, 0.354, 0.306

## O=S(=O)(NCCl)c1cccc(S)c1, C7H8ClNO2S2

21
O=S(=O)(NCCl)c1cccc(S)c1
H -2.26 1.76 2.42
H 0.49 2.59 -1.71
C -0.46 -1.39 2.35
Cl 1.86 2.05 0.14
O -0.18 -1.21 -2.79
O -1.26 0.95 -2.16
H -1.51 1.12 0.31
S -0.28 -0.06 -1.96
C 0.17 -2.19 1.40
S -1.87 0.75 3.22
C -1.04 0.20 0.64
H 2.22 2.47 -2.14
C -1.08 -0.19 1.97
C 0.22 -1.80 0.07
H -0.49 -1.70 3.38
H 0.63 -3.12 1.71
C -0.38 -0.60 -0.29
H 0.69 -2.42 -0.68
C 1.40 2.01 -1.61
H 1.96 0.07 -2.13
N 1.17 0.70 -2.13

Rotational constants (GHz): 0.761, 0.411, 0.343